Conformers (calculated, gas phase, atoms numbered as in the SMILES, hydrogens last, ±0.4 kJ/mol):

O=C(O)CC[C@@H](Br)Oc1ccccc1:

conformer	shape	energy above the lowest (kJ/mol)
1	O1-C2-O3-H15 0°; O1-C2-C4-C5 -3°; C2-C4-C5-C6 -66°; C4-C5-C6-Br7 -179°; C5-C6-O8-C9 162°	0.0
2	O1-C2-O3-H15 0°; O1-C2-C4-C5 4°; C2-C4-C5-C6 -61°; C4-C5-C6-Br7 -174°; C5-C6-O8-C9 163°	2.7
3	O1-C2-O3-H15 0°; O1-C2-C4-C5 4°; C2-C4-C5-C6 -177°; C4-C5-C6-Br7 177°; C5-C6-O8-C9 163°	5.0
4	O1-C2-O3-H15 -1°; O1-C2-C4-C5 86°; C2-C4-C5-C6 -66°; C4-C5-C6-Br7 176°; C5-C6-O8-C9 162°	5.4
5	O1-C2-O3-H15 -3°; O1-C2-C4-C5 70°; C2-C4-C5-C6 63°; C4-C5-C6-Br7 168°; C5-C6-O8-C9 159°	7.5

O=[N+]([O-])c1ccc(/C=C/[C@@H]2C[C@@H]2C2CCC2)cc1:

conformer	shape	energy above the lowest (kJ/mol)
1	O1-N2-C4-C5 -179°; C6-C7-C8-C9 -12°; C8-C9-C10-C11 -149°; C11-C12-C13-C14 100°	0.0
2	O1-N2-C4-C5 179°; C6-C7-C8-C9 -18°; C8-C9-C10-C11 -151°; C11-C12-C13-C14 99°	0.2
3	O1-N2-C4-C5 0°; C6-C7-C8-C9 162°; C8-C9-C10-C11 -16°; C11-C12-C13-C14 98°	3.3
4	O1-N2-C4-C5 179°; C6-C7-C8-C9 163°; C8-C9-C10-C11 -16°; C11-C12-C13-C14 100°	7.6
5	O1-N2-C4-C5 -180°; C6-C7-C8-C9 160°; C8-C9-C10-C11 -20°; C11-C12-C13-C14 98°	7.7